Isomers (computed, isolated molecules, 298.15 K):

**C7H9F2NO (±0.009 eV)**

isomer: relative enthalpy (eV)
CC(=O)C/C=C\C=N/C(F)F: 0.259
CC(=O)C/C=C/C=N\C(F)F: 0.164
CC(=O)C/C=C\C=N\C(F)F: 0.089
CC(=O)C/C=C/C=N/C(F)F: 0.000

**C9H18BO2P (±0.01 eV)**

C=C[C@H](C[C@@H](C=C)P(C)C)B(O)O: 0.000
C=C[C@@H](C[C@@H](C=C)B(O)O)P(C)C: 0.027

**C6H10O2S (±0.008 eV)**

O=C[C@H]1CCC[C@@H](S)O1: 0.039
O=C[C@H]1CCC[C@H](S)O1: 0.000

**C4H2BrFN2 (±0.016 eV)**

Fc1ncc(Br)cn1: 0.111
Fc1cnc(Br)nc1: 0.493
Fc1ccc(Br)nn1: 1.186
Fc1ccnc(Br)n1: 0.099
Fc1nccc(Br)n1: 0.000
Fc1cnc(Br)cn1: 0.360
Fc1ccnnc1Br: 1.395

**C13H16 (±0.02 eV)**

C=C(C)/C=C/c1cccc(CC)c1: 0.000
CC(C)(C)C1=C[C@H]1c1ccccc1: 1.401
C#CCCc1cccc(C(C)C)c1: 0.883
C/C=C/[C@H]1C[C@@H]1c1ccc(C)cc1: 0.550
C=C(C)/C=C/CCc1ccccc1: 0.203

**C11H18O2 (±0.01 eV)**

CC(=O)C/C=C\C(=O)CC(C)(C)C: 0.000
CC(=O)C/C=C/C(=O)CC(C)(C)C: 0.008

**C9H10N6O2S (±0.03 eV)**

NCSc1cc(C(=O)CC(N)=O)nc2n[nH]nc12: 0.000
O=S(=O)(Nc1cc2c([nH]1)NCC2)c1cnncn1: 2.279
NS(=O)(=O)c1c(Nc2c[nH]nn2)ccc2c1NC2: 2.055
CC(=O)NC(=O)CS/C(=C/C#N)c1[nH]nnc1N: 0.292
O=S(=O)(N[C@H]1CCc2cncnc21)c1nc[nH]n1: 0.519
CC(=O)Nc1nnoc1[C@H](N)Sc1cncnc1: 1.255
CCc1nc(O[C@H]2c3n[nH]nc3[C@H]2/C=N/O)ns1: 4.116

**C7H11N5O3S (±0.011 eV)**

CC(=O)N[C@]1(Oc2nnn[nH]2)COC[C@H]1S: 0.047
CC(=O)N[C@]1(Oc2nnn[nH]2)COC[C@@H]1S: 0.000